## Calculated tautomeric equilibria (isolated molecules, 298.15 K, from a machine-learned potential, ±0.018 eV)

tautomer A: tautomer B; ΔH (A to B) (eV); ΔG (A to B) (eV)
- CC(C)C(C)CC=O: CC(C)C(C)C=CO; 0.356; 0.354
- CC(C)CC(CC=O)Cc1ccccc1: CC(C)CC(C=CO)Cc1ccccc1; 0.345; 0.350
- CC(C)CC(CC=O)S(C)=O: CC(C)CC(C=CO)S(C)=O; 0.207; 0.260
- CC(C)CC(N)CC=O: CC(C)CC(N)C=CO; 0.207; 0.242
- CC(CC=O)B(O)O: CC(C=CO)B(O)O; 0.430; 0.401
- CC(CC=O)C(C)(C)C: CC(C=CO)C(C)(C)C; 0.315; 0.328
- CC(CC=O)C(F)(F)F: CC(C=CO)C(F)(F)F; 0.389; 0.381
- CC(CC=O)C(N)=O: CC(C=CO)C(=N)O; 0.873; 0.895
- CC(CC=O)C(N)=O: CC(CC=O)=C(N)O; 0.965; 0.961
- CC(CC=O)C(N)=O: CC(CC=O)C(=N)O; 0.562; 0.581
- CC(CC=O)C(N)=O: CC(C=CO)=C(N)O; 1.188; 1.172
- CC(CC=O)C1CCC1: CC(C=CO)C1CCC1; 0.381; 0.376
- CC(CC=O)C1CO1: CC(C=CO)C1CO1; 0.270; 0.307
- CC(CC=O)CC(=O)O: CC(C=CO)CC(=O)O; 0.383; 0.375
- CC(CC=O)CC(=O)O: CC(C=CO)C=C(O)O; 1.494; 1.487
- CC(CC=O)CC(=O)O: CC(C=C(O)O)CC=O; 0.898; 0.938
- CC(CC=O)CC1CC1: CC(C=CO)CC1CC1; 0.370; 0.360